# Tautomeric equilibria (calculated, gas phase, 298.15 K, ±0.016 eV)

tautomer A: tautomer B, ΔH (A to B) (eV), ΔG (A to B) (eV), B at equilibrium (%)
C=C(C)C1CNC1=O: C=C(C)C1CN=C1O, 0.679, 0.699, <1
C=C(C)C1CNC1=O: C=C(C)C1=C(O)NC1, 1.117, 1.133, <1